**Bond dissociation enthalpy by substituent (calculated, gas phase, 298.15 K, ±0.02 eV)**

substituent,molecule,product,bond dissociation enthalpy (eV)
acetoxy,CC(=O)OCOCOCBr,[CH2]OCOC(C)=O + [O]CBr,3.873
acetamido,CC(=O)NCOCOCBr,[CH2]OCNC(C)=O + [O]CBr,3.916
nitro,O=[N+]([O-])COCOCBr,[CH2]OC[N+](=O)[O-] + [O]CBr,3.910
4-pyridyl,BrCOCOCc1ccncc1,[O]CBr + [CH2]OCc1ccncc1,3.858
H,COCOCBr,[CH2]OC + [O]CBr,3.849
chloromethyl,ClCCOCOCBr,[CH2]OCCCl + [O]CBr,3.874
amino,NCOCOCBr,[CH2]OCN + [O]CBr,3.829